## Heats of reaction (computed, isolated molecules, 298.15 K, machine-learned potential, ±3 kJ/mol)

reaction	reaction enthalpy (kJ/mol)
C=CCCC(Cl)SC + O → CSC(Cl)CCCCO	-31
C=CCCC(Cl)SC + ClCl → C=CC(Cl)CC(Cl)SC + Cl	-122
C=CCCC(Cl)SC → C=CCC=CSC + Cl	62
C=CCCC(Cl)SC + BrBr → CSC(Cl)CCC(Br)CBr	-120
C=CCCC(Cl)SC + C=CC=C → CSC(Cl)CCC1CC=CCC1	-162
C=CCCC(Cl)SC + C → C=CC + CCC(Cl)SC	12
C=CCCC(Cl)SC + Br → CSC(Cl)CCC(C)Br	-83
C=CCCC(Cl)SC + O → CSC(Cl)CCC(C)O	-51
C=Cc1cccc(C(=O)NCC(C)=O)c1 + [H][H] → C=Cc1cccc(C(=O)NCC(C)O)c1	-60
C=Cc1cccc(C(=O)NCC(C)=O)c1 + NO → C=Cc1cccc(C(=O)NCC(C)=NO)c1 + O	-42
C=Cc1cccc(C(=O)NCC(C)=O)c1 + Br → CC(=O)CNC(=O)c1cccc(C(C)Br)c1	-69
C=Cc1cccc(C(=O)NCC(C)=O)c1 + BrBr → CC(=O)CNC(=O)c1cccc(C(Br)CBr)c1	-110
C=Cc1cccc(C(=O)NCC(C)=O)c1 + O → C=Cc1cccc(C(=O)O)c1 + CC(=O)CN	27
C=Cc1cccc(C(=O)NCC(C)=O)c1 + O[N+](=O)[O-] → C=Cc1ccc([N+](=O)[O-])c(C(=O)NCC(C)=O)c1 + O	-104
C=Cc1cccc(C(=O)NCC(C)=O)c1 + ClCl → C=Cc1cc(C(=O)NCC(C)=O)ccc1Cl + Cl	-120
C=Cc1cccc(C(=O)NCC(C)=O)c1 + Cl → CC(=O)CNC(=O)c1cccc(CCCl)c1	-54